Enthalpies of isomers of C8H6F3N5O3S, computed (gas phase, 298.15 K, ±4 kJ/mol)

isomer: ΔH relative to the lowest isomer listed (kJ/mol)
NS(=O)(=O)c1cncc(Oc2nc(C(F)(F)F)n[nH]2)c1: 0.0
C[C@@](OC(F)(F)F)(C(=O)Oc1cnn[nH]1)c1cnns1: 114.0